Conformers (calculated, isolated molecules, atoms numbered as in the SMILES, hydrogens last, ±0.1 kcal/mol):

C=CC[C@@H](/C=C\c1ccccc1)OC=C:

{"conformer": "1", "shape": "C1-C2-C3-C4 0°; C2-C3-C4-C5 169°; C3-C4-C5-C6 -110°; C5-C6-C7-C8 41°; C3-C4-O13-C14 159°", "delta_e_kcal_per_mol": 0.00}
{"conformer": "2", "shape": "C1-C2-C3-C4 117°; C2-C3-C4-C5 69°; C3-C4-C5-C6 -139°; C5-C6-C7-C8 142°; C3-C4-O13-C14 80°", "delta_e_kcal_per_mol": 0.44}
{"conformer": "3", "shape": "C1-C2-C3-C4 -121°; C2-C3-C4-C5 175°; C3-C4-C5-C6 -111°; C5-C6-C7-C8 39°; C3-C4-O13-C14 166°", "delta_e_kcal_per_mol": 0.69}
{"conformer": "4", "shape": "C1-C2-C3-C4 117°; C2-C3-C4-C5 63°; C3-C4-C5-C6 -124°; C5-C6-C7-C8 45°; C3-C4-O13-C14 168°", "delta_e_kcal_per_mol": 0.73}
{"conformer": "5", "shape": "C1-C2-C3-C4 -113°; C2-C3-C4-C5 72°; C3-C4-C5-C6 -128°; C5-C6-C7-C8 -132°; C3-C4-O13-C14 168°", "delta_e_kcal_per_mol": 1.42}

COC(Cc1ccco1)(OC)C(F)(F)F:

{"conformer": "1", "shape": "C1-O2-C3-C4 180°; O2-C3-C4-C5 -53°; C3-C4-C5-C6 64°; O2-C3-O10-C11 61°; O2-C3-C12-F13 -49°", "delta_e_kcal_per_mol": 0.00}
{"conformer": "2", "shape": "C1-O2-C3-C4 58°; O2-C3-C4-C5 54°; C3-C4-C5-C6 109°; O2-C3-O10-C11 -48°; O2-C3-C12-F13 -180°", "delta_e_kcal_per_mol": 0.08}
{"conformer": "3", "shape": "C1-O2-C3-C4 58°; O2-C3-C4-C5 171°; C3-C4-C5-C6 80°; O2-C3-O10-C11 -56°; O2-C3-C12-F13 47°", "delta_e_kcal_per_mol": 0.59}
{"conformer": "4", "shape": "C1-O2-C3-C4 61°; O2-C3-C4-C5 55°; C3-C4-C5-C6 -71°; O2-C3-O10-C11 -52°; O2-C3-C12-F13 176°", "delta_e_kcal_per_mol": 0.97}
{"conformer": "5", "shape": "C1-O2-C3-C4 179°; O2-C3-C4-C5 73°; C3-C4-C5-C6 118°; O2-C3-O10-C11 -49°; O2-C3-C12-F13 173°", "delta_e_kcal_per_mol": 1.37}

CCOCOCBr:

{"conformer": "1", "shape": "C1-C2-O3-C4 -178°; C2-O3-C4-O5 -71°; O3-C4-O5-C6 -64°; C4-O5-C6-Br7 -75°", "delta_e_kcal_per_mol": 0.00}
{"conformer": "2", "shape": "C1-C2-O3-C4 -85°; C2-O3-C4-O5 -74°; O3-C4-O5-C6 -62°; C4-O5-C6-Br7 -74°", "delta_e_kcal_per_mol": 0.99}
{"conformer": "3", "shape": "C1-C2-O3-C4 -80°; C2-O3-C4-O5 79°; O3-C4-O5-C6 62°; C4-O5-C6-Br7 74°", "delta_e_kcal_per_mol": 1.26}
{"conformer": "4", "shape": "C1-C2-O3-C4 180°; C2-O3-C4-O5 -171°; O3-C4-O5-C6 59°; C4-O5-C6-Br7 70°", "delta_e_kcal_per_mol": 2.37}
{"conformer": "5", "shape": "C1-C2-O3-C4 -81°; C2-O3-C4-O5 -73°; O3-C4-O5-C6 157°; C4-O5-C6-Br7 -75°", "delta_e_kcal_per_mol": 3.13}

CC(C)(C)/C=N/C(=O)CCF:

{"conformer": "1", "shape": "C1-C2-C5-N6 -120°; C5-N6-C7-O8 58°; N6-C7-C9-C10 42°; C7-C9-C10-F11 57°", "delta_e_kcal_per_mol": 0.00}
{"conformer": "2", "shape": "C1-C2-C5-N6 122°; C5-N6-C7-O8 53°; N6-C7-C9-C10 156°; C7-C9-C10-F11 -71°", "delta_e_kcal_per_mol": 0.13}
{"conformer": "3", "shape": "C1-C2-C5-N6 -121°; C5-N6-C7-O8 -50°; N6-C7-C9-C10 166°; C7-C9-C10-F11 -74°", "delta_e_kcal_per_mol": 0.93}
{"conformer": "4", "shape": "C1-C2-C5-N6 121°; C5-N6-C7-O8 0°; N6-C7-C9-C10 -180°; C7-C9-C10-F11 180°", "delta_e_kcal_per_mol": 1.61}

COCOc1ccc2c(c1CO)[C@@](O)(Cl)C[C@@H](F)[C@@H]2S:

{"conformer": "1", "shape": "C1-O2-C3-O4 -67°; O2-C3-O4-C5 -77°; C3-O4-C5-C6 17°; C9-C10-C11-O12 69°; C10-C11-O12-H30 59°; hydrogen bond O14-H···O12 1.76 Å", "delta_e_kcal_per_mol": 0.00}
{"conformer": "2", "shape": "C1-O2-C3-O4 65°; O2-C3-O4-C5 76°; C3-O4-C5-C6 -15°; C9-C10-C11-O12 68°; C10-C11-O12-H30 -179°; hydrogen bond O14-H···O12 1.73 Å", "delta_e_kcal_per_mol": 0.64}
{"conformer": "3", "shape": "C1-O2-C3-O4 106°; O2-C3-O4-C5 -61°; C3-O4-C5-C6 -76°; C9-C10-C11-O12 75°; C10-C11-O12-H30 68°; hydrogen bond O12-H···O2 1.97 Å; hydrogen bond O14-H···O12 1.78 Å", "delta_e_kcal_per_mol": 2.81}
{"conformer": "4", "shape": "C1-O2-C3-O4 -68°; O2-C3-O4-C5 -179°; C3-O4-C5-C6 85°; C9-C10-C11-O12 69°; C10-C11-O12-H30 59°; hydrogen bond O14-H···O12 1.76 Å", "delta_e_kcal_per_mol": 3.65}
{"conformer": "5", "shape": "C1-O2-C3-O4 177°; O2-C3-O4-C5 78°; C3-O4-C5-C6 -12°; C9-C10-C11-O12 78°; C10-C11-O12-H30 57°; hydrogen bond O14-H···O12 1.76 Å", "delta_e_kcal_per_mol": 4.14}

COCOc1ccc2c(c1CO)[C@@](O)(Cl)C[C@H](F)[C@@H]2S:

{"conformer": "1", "shape": "C1-O2-C3-O4 105°; O2-C3-O4-C5 -61°; C3-O4-C5-C6 -79°; C9-C10-C11-O12 80°; C10-C11-O12-H30 63°; hydrogen bond O12-H···O2 1.94 Å; hydrogen bond O14-H···O12 1.74 Å", "delta_e_kcal_per_mol": 0.00}
{"conformer": "2", "shape": "C1-O2-C3-O4 -66°; O2-C3-O4-C5 -76°; C3-O4-C5-C6 18°; C9-C10-C11-O12 79°; C10-C11-O12-H30 57°; hydrogen bond O14-H···O12 1.74 Å", "delta_e_kcal_per_mol": 2.19}
{"conformer": "3", "shape": "C1-O2-C3-O4 66°; O2-C3-O4-C5 73°; C3-O4-C5-C6 -10°; C9-C10-C11-O12 -42°; C10-C11-O12-H30 -42°; hydrogen bond O14-H···O12 1.68 Å", "delta_e_kcal_per_mol": 4.23}
{"conformer": "4", "shape": "C1-O2-C3-O4 65°; O2-C3-O4-C5 72°; C3-O4-C5-C6 -8°; C9-C10-C11-O12 -60°; C10-C11-O12-H30 -164°; hydrogen bond O14-H···O12 1.76 Å", "delta_e_kcal_per_mol": 5.71}
{"conformer": "5", "shape": "C1-O2-C3-O4 -68°; O2-C3-O4-C5 172°; C3-O4-C5-C6 -93°; C9-C10-C11-O12 90°; C10-C11-O12-H30 -69°; hydrogen bond O12-H···O14 2.08 Å", "delta_e_kcal_per_mol": 5.83}